Relaxed molecules: calculated positions (Å); atoms in no particular order

| atom | x (Å) | y (Å) | z (Å) |
| --- | --- | --- | --- |
| C1 | -1.246 | -0.848 | -0.837 |
| C2 | 1.259 | -0.033 | -2.062 |
| H3 | 1.153 | -1.100 | -2.247 |
| C4 | 2.239 | 1.688 | 1.166 |
| H5 | -2.104 | -1.482 | -1.060 |
| H6 | 1.977 | 0.369 | -2.774 |
| O7 | -0.875 | -2.553 | 1.295 |
| C8 | -1.342 | -0.325 | 0.592 |
| H9 | -0.629 | 0.489 | 0.748 |
| H10 | -2.574 | 1.700 | -1.222 |
| C11 | 2.023 | -0.839 | 0.217 |
| H12 | -2.330 | 0.094 | 0.800 |
| N13 | -1.192 | 0.216 | -1.822 |
| C14 | -2.411 | 0.978 | -2.024 |
| H15 | -2.337 | 1.519 | -2.961 |
| H16 | 2.334 | 2.688 | 1.570 |
| H17 | 1.936 | -1.869 | -0.103 |
| H18 | 1.650 | 2.355 | -0.790 |
| H19 | -3.252 | 0.288 | -2.055 |
| C20 | -0.037 | 0.721 | -2.338 |
| H21 | 2.605 | -1.357 | 2.219 |
| H22 | -0.852 | -1.804 | 3.706 |
| N23 | 2.495 | 0.686 | 2.016 |
| O24 | -0.016 | 1.753 | -2.994 |
| C25 | 1.862 | 1.504 | -0.158 |
| C26 | -1.058 | -1.399 | 1.620 |
| C27 | 2.393 | -0.552 | 1.526 |
| C28 | -0.988 | -0.947 | 3.053 |
| H29 | -1.897 | -0.410 | 3.326 |
| C30 | 1.737 | 0.207 | -0.652 |
| H31 | -0.152 | -0.256 | 3.172 |
| H32 | -0.370 | -1.481 | -0.925 |

Bonds of each atom but hydrogen, with their lengths:
C1: H5 1.090, C8 1.525, N13 1.451, H32 1.084
C2: H3 1.088, H6 1.088, C20 1.525, C30 1.508
C4: H16 1.083, N23 1.339, C25 1.389
O7: C26 1.213
C8: C1 1.525, H9 1.093, H12 1.093, C26 1.514
C11: H17 1.082, C27 1.390, C30 1.390
N13: C1 1.451, C14 1.452, C20 1.362
C14: H10 1.091, N13 1.452, H15 1.084, H19 1.088
C20: C2 1.525, N13 1.362, O24 1.223
N23: C4 1.339, C27 1.335
O24: C20 1.223
C25: C4 1.389, H18 1.081, C30 1.394
C26: O7 1.213, C8 1.514, C28 1.504
C27: C11 1.390, H21 1.083, N23 1.335
C28: H22 1.086, C26 1.504, H29 1.090, H31 1.091
C30: C2 1.508, C11 1.390, C25 1.394

Double bonds: O7=C26, C20=O24
Aromatic bonds: C4:N23, C4:C25, C11:C27, C11:C30, N23:C27, C25:C30

SMILES: CC(=O)CCN(C)C(=O)Cc1ccncc1

Atoms in the order of the SMILES: C28, C26, O7, C8, C1, N13, C14, C20, O24, C2, C30, C25, C4, N23, C27, C11

| atom | x (Å) | y (Å) | z (Å) |
| --- | --- | --- | --- |
| C1 | 2.141 | -2.601 | -1.252 |
| H2 | 1.796 | -4.101 | 1.077 |
| H3 | -3.217 | 1.902 | 0.448 |
| H4 | 0.589 | -0.251 | -3.131 |
| F5 | 1.435 | -2.601 | 2.351 |
| C6 | 0.353 | -0.458 | -1.011 |
| H7 | -0.784 | 3.735 | 0.872 |
| C8 | 1.768 | -1.878 | -2.374 |
| H9 | -3.388 | 3.269 | 2.417 |
| H10 | -0.727 | 1.213 | -1.865 |
| H11 | 2.163 | -2.142 | -3.344 |
| H12 | 0.366 | -0.937 | 1.095 |
| C13 | -1.750 | 3.295 | 1.092 |
| C14 | 1.627 | -2.254 | 0.000 |
| H15 | 3.131 | -2.969 | 1.355 |
| C16 | -2.219 | 2.227 | 0.147 |
| H17 | -2.294 | 2.632 | -0.865 |
| H18 | -2.034 | 4.460 | 2.824 |
| C19 | -0.587 | 0.666 | -0.937 |
| C20 | -2.425 | 3.696 | 2.168 |
| H21 | -1.174 | 0.529 | 1.079 |
| H22 | 2.830 | -3.432 | -1.344 |
| C23 | 0.745 | -1.193 | 0.116 |
| C24 | 2.055 | -3.050 | 1.200 |
| C25 | -1.282 | 1.056 | 0.137 |
| C26 | 0.881 | -0.813 | -2.253 |

Bonds of each atom but hydrogen, with their lengths:
C1: C8 1.386, C14 1.397, H22 1.083
F5: C24 1.382
C6: C19 1.467, C23 1.401, C26 1.395
C8: C1 1.386, H11 1.080, C26 1.391
C13: H7 1.084, C16 1.501, C20 1.332
C14: C1 1.397, C23 1.385, C24 1.502
C16: H3 1.092, C13 1.501, H17 1.093, C25 1.500
C19: C6 1.467, H10 1.086, C25 1.337
C20: H9 1.082, C13 1.332, H18 1.080
C23: C6 1.401, H12 1.081, C14 1.385
C24: H2 1.089, F5 1.382, C14 1.502, H15 1.090
C25: C16 1.500, C19 1.337, H21 1.085
C26: H4 1.083, C6 1.395, C8 1.391

Double bonds: C13=C20, C19=C25
Aromatic bonds: C1:C8, C1:C14, C6:C23, C6:C26, C8:C26, C14:C23

SMILES: C=CC/C=C/c1cccc(CF)c1

Atoms in the order of the SMILES: C20, C13, C16, C25, C19, C6, C26, C8, C1, C14, C24, F5, C23